## Electron affinities of radicals (calculated, gas phase, 298.15 K, machine-learned potential, ±0.4 kcal/mol)

| radical | anion | electron affinity (kcal/mol) |
| --- | --- | --- |
| CCCC=C[NH] | CCCC=C[NH-] | 26.6 |